Interaction energies (computed, gas phase, molecules kept rigid in the shapes that they have in contact, zero with the same shapes far apart, ±0.1 kcal/mol)

**methanol (CO) and acetylene (C#C), O···H**

| distance (Å) | energy (kcal/mol) |
| --- | --- |
| 1.74 | -1.0 |
| 1.94 | -3.0 |
| 2.14 | -3.5 |
| 2.34 | -3.3 |
| 2.54 | -2.8 |
| 2.84 | -2.1 |
| 3.14 | -1.6 |
| 3.64 | -1.0 |
| 4.14 | -0.6 |
| 5.14 | -0.3 |
| 6.14 | -0.1 |
| 8.14 | -0.1 |

**COC(=O)CS and N-methylacetamide (CNC(C)=O), C···O**

| distance (Å) | energy (kcal/mol) |
| --- | --- |
| 2.50 | -4.1 |
| 2.70 | -7.5 |
| 2.90 | -8.2 |
| 3.10 | -7.8 |
| 3.30 | -6.9 |
| 3.60 | -5.4 |
| 3.90 | -4.2 |
| 4.40 | -2.7 |
| 4.90 | -1.7 |
| 5.90 | -0.9 |
| 6.90 | -0.5 |
| 8.90 | -0.2 |

**C[C@@H](F)Br and chloroform (ClC(Cl)Cl), Br···Cl**

| distance (Å) | energy (kcal/mol) |
| --- | --- |
| 3.64 | -2.6 |
| 3.84 | -3.8 |
| 4.04 | -4.1 |
| 4.24 | -3.9 |
| 4.44 | -3.5 |
| 4.74 | -2.8 |
| 5.04 | -2.1 |
| 5.54 | -1.3 |
| 6.04 | -0.8 |
| 7.04 | -0.3 |
| 8.04 | -0.1 |
| 10.04 | 0.0 |

**methanethiol (CS) and OC=O, S···H**

| distance (Å) | energy (kcal/mol) |
| --- | --- |
| 1.90 | -3.1 |
| 2.10 | -6.8 |
| 2.30 | -7.6 |
| 2.50 | -7.2 |
| 2.70 | -6.2 |
| 3.00 | -4.7 |
| 3.30 | -3.5 |
| 3.80 | -2.1 |
| 4.30 | -1.3 |
| 5.30 | -0.6 |
| 6.30 | -0.3 |
| 8.30 | -0.1 |

**O=CC[C@@H](O)[SiH3] and methanethiol (CS), H···S**

| distance (Å) | energy (kcal/mol) |
| --- | --- |
| 2.04 | -2.8 |
| 2.24 | -5.2 |
| 2.44 | -5.7 |
| 2.64 | -5.4 |
| 2.84 | -4.8 |
| 3.14 | -3.7 |
| 3.44 | -2.8 |
| 3.94 | -1.7 |
| 4.44 | -1.1 |
| 5.44 | -0.5 |
| 6.44 | -0.2 |
| 8.44 | -0.1 |

**ethane (CC) and ethane (CC), C···C**

| distance (Å) | energy (kcal/mol) |
| --- | --- |
| 3.27 | -0.3 |
| 3.47 | -1.1 |
| 3.67 | -1.3 |
| 3.87 | -1.2 |
| 4.07 | -1.0 |
| 4.37 | -0.7 |
| 4.67 | -0.5 |
| 5.17 | -0.3 |
| 5.67 | -0.2 |
| 6.67 | -0.1 |
| 7.67 | 0.0 |
| 9.67 | 0.0 |